Relaxed molecules: calculated positions (Å); atoms in the order of the SMILES, hydrogens last

25
C10H12O2S
O 0.226 -0.865 -2.396
C 0.405 0.522 -2.609
C 1.714 1.017 -2.037
O 1.724 0.774 -0.618
C 1.133 1.642 0.202
S 0.578 3.126 -0.183
C 0.981 1.003 1.559
C -0.096 -0.053 1.463
C -1.437 0.305 1.580
C -2.438 -0.646 1.417
C -2.106 -1.966 1.128
C -0.770 -2.331 1.009
C 0.230 -1.378 1.176
H 0.096 -1.006 -1.454
H -0.422 1.099 -2.188
H 0.414 0.677 -3.687
H 2.545 0.431 -2.418
H 1.863 2.078 -2.231
H 0.718 1.769 2.282
H 1.930 0.546 1.839
H -1.695 1.336 1.790
H -3.475 -0.356 1.510
H -2.885 -2.704 0.997
H -0.505 -3.356 0.788
H 1.271 -1.663 1.079

Bonds of each atom but hydrogen, with their lengths:
O1: C2 1.415, H14 0.961
C2: O1 1.415, C3 1.512, H15 1.093, H16 1.089
C3: C2 1.512, O4 1.440, H17 1.086, H18 1.089
O4: C3 1.440, C5 1.332
C5: O4 1.332, S6 1.630, C7 1.508
S6: C5 1.630
C7: C5 1.508, C8 1.511, H19 1.086, H20 1.090
C8: C7 1.511, C9 1.393, C13 1.394
C9: C8 1.393, C10 1.390, H21 1.083
C10: C9 1.390, C11 1.391, H22 1.081
C11: C10 1.391, C12 1.390, H23 1.081
C12: C11 1.390, C13 1.391, H24 1.082
C13: C8 1.394, C12 1.391, H25 1.084

Double bond: C5=S6
Aromatic bonds: C8:C9, C8:C13, C9:C10, C10:C11, C11:C12, C12:C13

SMILES: OCCOC(=S)Cc1ccccc1

---

28
C12H13NO2
C -0.575 -1.524 -3.970
C -1.356 -1.012 -3.008
C -0.903 -0.824 -1.647
C -1.688 -0.363 -0.650
O -2.994 -0.103 -0.903
C -3.615 0.919 -0.124
C -1.219 -0.351 0.770
O -2.005 -0.633 1.661
C 0.195 -0.022 1.074
C 0.988 0.791 0.262
C 2.284 1.113 0.631
C 2.827 0.617 1.820
N 4.108 0.972 2.214
C 2.031 -0.193 2.640
C 0.734 -0.496 2.275
H -0.937 -1.649 -4.979
H 0.442 -1.830 -3.762
H -2.373 -0.717 -3.231
H 0.112 -1.106 -1.402
H -2.960 1.786 -0.035
H -4.509 1.200 -0.671
H -3.873 0.551 0.865
H 0.585 1.192 -0.657
H 2.881 1.760 0.003
H 4.546 0.349 2.870
H 4.727 1.251 1.474
H 2.437 -0.573 3.568
H 0.112 -1.108 2.913

Bonds of each atom but hydrogen, with their lengths:
C1: C2 1.341, H16 1.079, H17 1.082
C2: C1 1.341, C3 1.447, H18 1.082
C3: C2 1.447, C4 1.350, H19 1.082
C4: C3 1.350, O5 1.355, C7 1.495
O5: C4 1.355, C6 1.427
C6: O5 1.427, H20 1.090, H21 1.085, H22 1.086
C7: C4 1.495, O8 1.221, C9 1.483
O8: C7 1.221
C9: C7 1.483, C10 1.396, C15 1.399
C10: C9 1.396, C11 1.385, H23 1.081
C11: C10 1.385, C12 1.398, H24 1.081
C12: C11 1.398, N13 1.386, C14 1.401
N13: C12 1.386, H25 1.005, H26 1.004
C14: C12 1.401, C15 1.381, H27 1.082
C15: C9 1.399, C14 1.381, H28 1.081

Double bonds: C1=C2, C3=C4, C7=O8
Aromatic bonds: C9:C10, C9:C15, C10:C11, C11:C12, C12:C14, C14:C15

SMILES: C=C/C=C(\OC)C(=O)c1ccc(N)cc1

---

26
C11H12FNO
C 1.496 3.045 0.365
C 0.963 1.765 -0.263
C 1.586 0.535 0.380
C 1.130 -0.797 -0.223
O 1.851 -1.796 0.481
C 1.518 -0.836 -1.653
N 1.820 -0.867 -2.770
C -0.371 -0.997 -0.080
C -0.875 -1.278 1.193
C -2.238 -1.439 1.395
C -3.086 -1.312 0.308
F -4.404 -1.470 0.498
C -2.622 -1.036 -0.962
C -1.252 -0.880 -1.151
H 1.283 3.074 1.434
H 2.575 3.120 0.238
H 1.043 3.924 -0.090
H 1.173 1.766 -1.334
H -0.123 1.724 -0.154
H 1.338 0.493 1.442
H 2.674 0.573 0.299
H 1.552 -2.656 0.175
H -0.193 -1.380 2.025
H -2.645 -1.660 2.370
H -3.318 -0.951 -1.783
H -0.875 -0.669 -2.142

Bonds of each atom but hydrogen, with their lengths:
C1: C2 1.522, H15 1.090, H16 1.089, H17 1.089
C2: C1 1.522, C3 1.521, H18 1.091, H19 1.092
C3: C2 1.521, C4 1.532, H20 1.091, H21 1.092
C4: C3 1.532, O5 1.419, C6 1.482, C8 1.521
O5: C4 1.419, H22 0.961
C6: C4 1.482, N7 1.158
N7: C6 1.158
C8: C4 1.521, C9 1.398, C14 1.392
C9: C8 1.398, C10 1.387, H23 1.081
C10: C9 1.387, C11 1.384, H24 1.079
C11: C10 1.384, F12 1.341, C13 1.380
F12: C11 1.341
C13: C11 1.380, C14 1.392, H25 1.080
C14: C8 1.392, C13 1.392, H26 1.081

Triple bond: C6#N7
Aromatic bonds: C8:C9, C8:C14, C9:C10, C10:C11, C11:C13, C13:C14

SMILES: CCC[C@](O)(C#N)c1ccc(F)cc1

---

25
C6H15NOSSi
C 0.732 3.078 -0.729
Si 0.291 1.513 0.187
C -1.166 1.789 1.316
C 1.752 0.868 1.149
C -0.187 0.224 -1.109
O -0.511 -0.997 -0.409
C -0.857 -2.071 -1.117
S -0.989 -2.140 -2.740
C -1.073 -3.242 -0.185
N 0.131 -3.662 0.518
H -0.110 3.450 -1.312
H 1.020 3.862 -0.027
H 1.569 2.919 -1.410
H -0.926 2.512 2.097
H -1.459 0.856 1.800
H -2.027 2.165 0.765
H 2.602 0.673 0.493
H 1.499 -0.062 1.658
H 2.071 1.587 1.906
H 0.618 0.018 -1.818
H -1.052 0.525 -1.706
H -1.821 -2.951 0.555
H -1.463 -4.074 -0.761
H 0.832 -3.960 -0.150
H 0.523 -2.882 1.029

Bonds of each atom but hydrogen, with their lengths:
C1: Si2 1.866, H11 1.090, H12 1.091, H13 1.091
Si2: C1 1.866, C3 1.864, C4 1.864, C5 1.889
C3: Si2 1.864, H14 1.091, H15 1.091, H16 1.089
C4: Si2 1.864, H17 1.091, H18 1.090, H19 1.092
C5: Si2 1.889, O6 1.444, H20 1.092, H21 1.093
O6: C5 1.444, C7 1.332
C7: O6 1.332, S8 1.630, C9 1.512
S8: C7 1.630
C9: C7 1.512, N10 1.456, H22 1.092, H23 1.084
N10: C9 1.456, H24 1.013, H25 1.012

Double bond: C7=S8

SMILES: C[Si](C)(C)COC(=S)CN